**Computed conformers (isolated molecules, atoms numbered as in the SMILES, hydrogens last, machine-learned potential, ±0.4 kJ/mol)**

CC(C)(C)[C@@H](O)C(=O)OCCN

conformer: shape | relative energy (kJ/mol)
1: C1-C2-C5-O6 176°; C2-C5-O6-H23 105°; C2-C5-C7-O8 -101°; C5-C7-O9-C10 -176°; C7-O9-C10-C11 96°; hydrogen bond O6-H···O8 2.07 Å | 0.0
2: C1-C2-C5-O6 -66°; C2-C5-O6-H23 113°; C2-C5-C7-O8 -107°; C5-C7-O9-C10 179°; C7-O9-C10-C11 179°; hydrogen bond O6-H···O8 2.02 Å | 1.1
3: C1-C2-C5-O6 59°; C2-C5-O6-H23 101°; C2-C5-C7-O8 -98°; C5-C7-O9-C10 -179°; C7-O9-C10-C11 -86°; hydrogen bond O6-H···O8 2.10 Å | 2.8
4: C1-C2-C5-O6 -68°; C2-C5-O6-H23 111°; C2-C5-C7-O8 -107°; C5-C7-O9-C10 -177°; C7-O9-C10-C11 78°; hydrogen bond O6-H···O8 2.01 Å | 3.3
5: C1-C2-C5-O6 172°; C2-C5-O6-H23 111°; C2-C5-C7-O8 -105°; C5-C7-O9-C10 -178°; C7-O9-C10-C11 83°; hydrogen bond O6-H···O8 2.03 Å | 3.9

Nc1ccc([C@@H](CCc2ccccc2)N=O)cc1

1: H19-N1-C2-C3 -156°; C4-C5-C6-C7 -53°; C5-C6-C7-C8 -59°; C6-C7-C8-C9 -59°; C7-C8-C9-C10 116° | 0.0
2: H19-N1-C2-C3 -27°; C4-C5-C6-C7 -59°; C5-C6-C7-C8 -174°; C6-C7-C8-C9 63°; C7-C8-C9-C10 -103° | 2.7
3: H19-N1-C2-C3 27°; C4-C5-C6-C7 -55°; C5-C6-C7-C8 -174°; C6-C7-C8-C9 66°; C7-C8-C9-C10 -102° | 3.1
4: H19-N1-C2-C3 -157°; C4-C5-C6-C7 -59°; C5-C6-C7-C8 -63°; C6-C7-C8-C9 -180°; C7-C8-C9-C10 -92° | 3.2
5: H19-N1-C2-C3 157°; C4-C5-C6-C7 -59°; C5-C6-C7-C8 -65°; C6-C7-C8-C9 177°; C7-C8-C9-C10 84° | 3.8

CC(=O)c1cccc(NC(=O)CF)c1

1: C1-C2-C4-C5 -1°; C7-C8-N9-C10 1°; C8-N9-C10-O11 0°; N9-C10-C12-F13 -1° | 0.0
2: C1-C2-C4-C5 -180°; C7-C8-N9-C10 180°; C8-N9-C10-O11 0°; N9-C10-C12-F13 0° | 0.3
3: C1-C2-C4-C5 180°; C7-C8-N9-C10 -4°; C8-N9-C10-O11 0°; N9-C10-C12-F13 -1° | 3.4
4: C1-C2-C4-C5 0°; C7-C8-N9-C10 180°; C8-N9-C10-O11 0°; N9-C10-C12-F13 -1° | 6.3

FC(F)(F)[C@@H]1C[C@@H]2CCC[C@@H]3CC[C@H]3N[C@H]2O1

1: F1-C2-C5-C6 57° | 0.0
2: F1-C2-C5-C6 -63° | 1.9
3: F1-C2-C5-C6 57° | 10.0
4: F1-C2-C5-C6 -179° | 13.3

FC(F)(F)[C@@H]1C[C@@H]2CCC[C@H]3CC[C@@H]3N[C@H]2O1

1: F1-C2-C5-C6 57° | 0.0
2: F1-C2-C5-C6 -60° | 2.6
3: F1-C2-C5-C6 55° | 3.2

C[C@@H]1N(/C=C/c2ccoc2)CNC[C@]1(O)CN

1: C2-N3-C4-C5 137°; C4-C5-C6-C7 -2°; C13-C14-O15-H32 -142°; C13-C14-C16-N17 151°; C14-C16-N17-H35 -149°; hydrogen bond O15-H···N17 1.97 Å | 0.0
2: C2-N3-C4-C5 10°; C4-C5-C6-C7 -163°; C13-C14-O15-H32 85°; C13-C14-C16-N17 68°; C14-C16-N17-H35 -68° | 1.9
3: C2-N3-C4-C5 -147°; C4-C5-C6-C7 0°; C13-C14-O15-H32 -58°; C13-C14-C16-N17 -177°; C14-C16-N17-H35 -174° | 4.9
4: C2-N3-C4-C5 14°; C4-C5-C6-C7 4°; C13-C14-O15-H32 -84°; C13-C14-C16-N17 67°; C14-C16-N17-H35 -84°; hydrogen bond O15-H···N17 2.13 Å | 9.3
5: C2-N3-C4-C5 11°; C4-C5-C6-C7 -160°; C13-C14-O15-H32 85°; C13-C14-C16-N17 -44°; C14-C16-N17-H35 158° | 9.6